Reaction enthalpies from bond strengths, computed (gas phase, 298.15 K, bond dissociation enthalpies in kcal/mol, machine-learned potential, ±0.5 kcal/mol)

N#Cc1cc(O)n[nH]1 + Br → N#Cc1cc(Br)n[nH]1 + O: ΔH 2.2 kcal/mol
  broken: C-O in N#Cc1cc(O)n[nH]1 118.0, Br-H in Br 87.2
  formed: C-Br in N#Cc1cc(Br)n[nH]1 84.4, O-H in O 118.6

CC(=O)OC(C)C#N + Cl → CC(Cl)C#N + CC(=O)O: ΔH -0.4 kcal/mol
  broken: C-O in CC(=O)OC(C)C#N 77.2, Cl-H in Cl 103.0
  formed: C-Cl in CC(Cl)C#N 71.3, O-H in CC(=O)O 109.3